Bond strengths, calculated (isolated molecules, 298.15 K, some bonds left out, ±0.02 eV)

**CN(C)c1cc(Cl)n[nH]1**

| bond | radicals formed | bond dissociation enthalpy (eV) |
| --- | --- | --- |
| C-H | CN(C)c1[c]c(Cl)n[nH]1 + hydrogen atom, [H] | 5.278 |
| C-N | C[N]C + Clc1c[c][nH]n1 | 4.422 |
| C-Cl | CN(C)c1c[c]n[nH]1 + chlorine atom, [Cl] | 4.320 |
| C-H | [CH2]N(C)c1cc(Cl)n[nH]1 + hydrogen atom, [H] | 3.970 |
| N-H | CN(C)C1=CC(Cl)=N[N]1 + hydrogen atom, [H] | 3.738 |
| C-N | methyl radical, [CH3] + C[N]c1cc(Cl)n[nH]1 | 2.869 |

**CCOc1cccc(Br)c1**

| bond | radicals formed | bond dissociation enthalpy (eV) |
| --- | --- | --- |
| C-H | CCOc1cc[c]c(Br)c1 + hydrogen atom, [H] | 4.988 |
| C-H | CCOc1[c]c(Br)ccc1 + hydrogen atom, [H] | 4.937 |
| C-H | CCOc1[c]ccc(Br)c1 + hydrogen atom, [H] | 4.916 |
| C-H | CCOc1c[c]cc(Br)c1 + hydrogen atom, [H] | 4.886 |
| C-H | [CH2]COc1cccc(Br)c1 + hydrogen atom, [H] | 4.464 |
| C-O | CC[O] + Brc1c[c]ccc1 | 4.439 |
| C-H | C[CH]Oc1cccc(Br)c1 + hydrogen atom, [H] | 4.182 |
| C-C | methyl radical, [CH3] + [CH2]Oc1cccc(Br)c1 | 3.872 |
| C-Br | CCOc1c[c]ccc1 + bromine atom, [Br] | 3.558 |
| C-O | ethyl radical, [CH2]C + [O]c1cccc(Br)c1 | 2.972 |

**CC(=O)CCO[SiH2]CCO**

| bond | radicals formed | bond dissociation enthalpy (eV) |
| --- | --- | --- |
| O-Si | CC(=O)CC[O] + OCC[SiH2] | 5.161 |
| O-H | CC(=O)CCO[SiH2]CC[O] + hydrogen atom, [H] | 4.614 |
| C-O | [CH2]CC(C)=O + [O][SiH2]CCO | 4.245 |
| C-H | [CH2]C(=O)CCO[SiH2]CCO + hydrogen atom, [H] | 4.169 |
| C-H | CC(=O)CCO[SiH2][CH]CO + hydrogen atom, [H] | 4.139 |
| C-H | CC(=O)[CH]CO[SiH2]CCO + hydrogen atom, [H] | 4.135 |
| C-O | [CH2]C[SiH2]OCCC(C)=O + hydroxyl radical, [OH] | 4.130 |
| C-H | CC(=O)C[CH]O[SiH2]CCO + hydrogen atom, [H] | 4.093 |
| C-H | CC(=O)CCO[SiH2]C[CH]O + hydrogen atom, [H] | 4.069 |
| Si-H | CC(=O)CCO[SiH]CCO + hydrogen atom, [H] | 4.046 |
| C-Si | CC(=O)CCO[SiH2] + [CH2]CO | 3.984 |
| C-C | [CH2][SiH2]OCCC(C)=O + [CH2]O | 3.737 |
| C-C | acetyl radical, C[C]=O + [CH2]CO[SiH2]CCO | 3.737 |
| C-C | methyl radical, [CH3] + O=[C]CCO[SiH2]CCO | 3.696 |
| C-C | [CH2]C(C)=O + [CH2]O[SiH2]CCO | 3.655 |

**N#Cc1nc(S)cs1**

| bond | radicals formed | bond dissociation enthalpy (eV) |
| --- | --- | --- |
| C-H | N#Cc1nc(S)[c]s1 + hydrogen atom, [H] | 5.189 |
| C-S | N#Cc1n[c]cs1 + sulfanyl radical, [SH] | 3.894 |
| S-H | N#Cc1nc([S])cs1 + hydrogen atom, [H] | 3.560 |

**CSC(N)C(=O)OCN(C)C**

| bond | radicals formed | bond dissociation enthalpy (eV) |
| --- | --- | --- |
| N-H | CSC([NH])C(=O)OCN(C)C + hydrogen atom, [H] | 4.398 |
| C-O | CSC(N)[C]=O + CN(C)C[O] | 4.365 |
| C-H | CSC(N)C(=O)O[CH]N(C)C + hydrogen atom, [H] | 4.180 |
| C-H | [CH2]N(C)COC(=O)C(N)SC + hydrogen atom, [H] | 4.163 |
| C-H | [CH2]SC(N)C(=O)OCN(C)C + hydrogen atom, [H] | 4.092 |
| C-N | [CH2]OC(=O)C(N)SC + C[N]C | 3.649 |
| C-N | C[N]COC(=O)C(N)SC + methyl radical, [CH3] | 3.599 |
| C-H | CS[C](N)C(=O)OCN(C)C + hydrogen atom, [H] | 3.570 |
| C-C | CS[CH]N + CN(C)CO[C]=O | 3.535 |
| C-S | methyl radical, [CH3] + CN(C)COC(=O)C(N)[S] | 3.283 |
| C-N | CS[CH]C(=O)OCN(C)C + amino radical, [NH2] | 3.232 |
| C-S | C[S] + CN(C)COC(=O)[CH]N | 2.399 |

**Fc1ccc(C2C=CCCC2OC(F)(F)F)cc1**

| bond | radicals formed | bond dissociation enthalpy (eV) |
| --- | --- | --- |
| C-F | F[C](F)OC1CCC=CC1c1ccc(F)cc1 + fluorine atom, [F] | 5.560 |
| C-F | fluorine atom, [F] + FC(F)(F)OC1CCC=CC1c1cc[c]cc1 | 5.494 |
| C-H | Fc1[c]cc(C2C=CCCC2OC(F)(F)F)cc1 + hydrogen atom, [H] | 4.991 |
| C-H | Fc1c[c]c(C2C=CCCC2OC(F)(F)F)cc1 + hydrogen atom, [H] | 4.899 |
| C-H | Fc1ccc(C2[C]=CCCC2OC(F)(F)F)cc1 + hydrogen atom, [H] | 4.802 |
| C-H | Fc1ccc(C2C=[C]CCC2OC(F)(F)F)cc1 + hydrogen atom, [H] | 4.774 |
| C-O | [O]C1CCC=CC1c1ccc(F)cc1 + F[C](F)F | 4.596 |
| C-O | Fc1ccc(C2[CH]CCC=C2)cc1 + [O]C(F)(F)F | 4.385 |
| C-H | Fc1ccc(C2C=CC[CH]C2OC(F)(F)F)cc1 + hydrogen atom, [H] | 4.365 |
| C-H | Fc1ccc(C2C=CCC[C]2OC(F)(F)F)cc1 + hydrogen atom, [H] | 4.345 |
| C-C | Fc1cc[c]cc1 + FC(F)(F)OC1[CH]C=CCC1 | 3.869 |
| C-H | Fc1ccc(C2C=C[CH]CC2OC(F)(F)F)cc1 + hydrogen atom, [H] | 3.657 |
| C-H | Fc1ccc([C]2C=CCCC2OC(F)(F)F)cc1 + hydrogen atom, [H] | 3.452 |